## Enthalpies of homolysis, computed (isolated molecules, 298.15 K, some bonds left out, ±2 kJ/mol)

### Cc1cccc(CCS)c1

| bond | radicals formed | enthalpy of homolysis (kJ/mol) |
| --- | --- | --- |
| C-H | Cc1[c]ccc(CCS)c1 + [H] | 472.0 |
| C-H | Cc1cc[c]c(CCS)c1 + [H] | 471.6 |
| C-H | Cc1c[c]cc(CCS)c1 + [H] | 470.5 |
| C-H | Cc1[c]c(CCS)ccc1 + [H] | 469.9 |
| C-C | [CH3] + SCCc1c[c]ccc1 | 431.6 |
| C-C | Cc1c[c]ccc1 + [CH2]CS | 428.8 |
| C-H | Cc1cccc(C[CH]S)c1 + [H] | 392.9 |
| C-H | [CH2]c1cccc(CCS)c1 + [H] | 374.6 |
| C-H | Cc1cccc([CH]CS)c1 + [H] | 367.2 |
| S-H | Cc1cccc(CC[S])c1 + [H] | 366.6 |
| C-S | [CH2]Cc1cccc(C)c1 + [SH] | 317.7 |
| C-C | [CH2]c1cccc(C)c1 + [CH2]S | 301.6 |

### FC(F)C1C=CC=CC=C1

| bond | radicals formed | enthalpy of homolysis (kJ/mol) |
| --- | --- | --- |
| C-F | [F] + F[CH]C1C=CC=CC=C1 | 508.7 |
| C-H | FC(F)C1[C]=CC=CC=C1 + [H] | 460.9 |
| C-H | FC(F)C1C=C[C]=CC=C1 + [H] | 453.6 |
| C-H | FC(F)C1C=[C]C=CC=C1 + [H] | 450.3 |
| C-H | F[C](F)C1C=CC=CC=C1 + [H] | 426.0 |
| C-H | FC(F)[C]1C=CC=CC=C1 + [H] | 313.1 |
| C-C | F[CH]F + [CH]1C=CC=CC=C1 | 289.3 |

### NS(=O)(=O)c1cnsc1

| bond | radicals formed | enthalpy of homolysis (kJ/mol) |
| --- | --- | --- |
| C-H | NS(=O)(=O)c1[c]snc1 + [H] | 498.1 |
| C-H | NS(=O)(=O)c1[c]nsc1 + [H] | 470.1 |
| N-H | [NH]S(=O)(=O)c1cnsc1 + [H] | 445.0 |
| C-S | N[S](=O)=O + [c]1cnsc1 | 361.2 |
| N-S | [NH2] + O=[S](=O)c1cnsc1 | 325.0 |

### C=COCB(O)O

| bond | radicals formed | enthalpy of homolysis (kJ/mol) |
| --- | --- | --- |
| B-O | C=COC[B]O + [OH] | 632.3 |
| C-H | [CH]=COCB(O)O + [H] | 479.3 |
| C-H | C=[C]OCB(O)O + [H] | 464.3 |
| C-B | [CH2]OC=C + O[B]O | 428.1 |
| C-O | [CH]=C + [O]CB(O)O | 414.2 |
| C-H | C=CO[CH]B(O)O + [H] | 378.3 |
| C-O | C=C[O] + [CH2]B(O)O | 256.8 |

### C=CCC(=NO)S(C)=O

| bond | radicals formed | enthalpy of homolysis (kJ/mol) |
| --- | --- | --- |
| C-H | [CH]=CCC(=NO)S(C)=O + [H] | 466.6 |
| C-H | C=[C]CC(=NO)S(C)=O + [H] | 454.3 |
| C-H | [CH2]S(=O)C(CC=C)=NO + [H] | 423.0 |
| C-C | [CH]=C + [CH2]C(=NO)S(C)=O | 363.6 |
| O-H | C=CCC(=N[O])S(C)=O + [H] | 350.6 |
| C-C | [CH2]C=C + CS(=O)[C]=NO | 344.8 |
| C-H | C=C[CH]C(=NO)S(C)=O + [H] | 326.2 |
| C-S | C=CC[C]=NO + C[S]=O | 239.6 |
| C-S | C=CCC(=NO)[S]=O + [CH3] | 217.3 |

### CSC1C=CC(c2ccccc2)C=C1

| bond | radicals formed | enthalpy of homolysis (kJ/mol) |
| --- | --- | --- |
| C-H | CSC1C=CC(c2cc[c]cc2)C=C1 + [H] | 472.2 |
| C-H | CSC1C=CC(c2[c]cccc2)C=C1 + [H] | 471.0 |
| C-H | CSC1C=CC(c2c[c]ccc2)C=C1 + [H] | 470.5 |
| C-H | CSC1[C]=CC(c2ccccc2)C=C1 + [H] | 464.8 |
| C-H | CSC1C=[C]C(c2ccccc2)C=C1 + [H] | 462.4 |
| C-H | [CH2]SC1C=CC(c2ccccc2)C=C1 + [H] | 396.5 |
| C-C | CSC1C=C[CH]C=C1 + [c]1ccccc1 | 323.6 |
| C-S | [CH3] + [S]C1C=CC(c2ccccc2)C=C1 | 317.7 |
| C-H | CS[C]1C=CC(c2ccccc2)C=C1 + [H] | 314.0 |
| C-H | CSC1C=C[C](c2ccccc2)C=C1 + [H] | 290.8 |
| C-S | C[S] + [CH]1C=CC(c2ccccc2)C=C1 | 213.5 |

### C=CC(CC(C=C)C(C)(C)C)OC(C)=O

| bond | radicals formed | enthalpy of homolysis (kJ/mol) |
| --- | --- | --- |
| C-H | [CH]=CC(CC(C=C)C(C)(C)C)OC(C)=O + [H] | 467.1 |
| C-H | [CH]=CC(CC(C=C)OC(C)=O)C(C)(C)C + [H] | 464.7 |
| C-H | C=[C]C(CC(C=C)C(C)(C)C)OC(C)=O + [H] | 458.4 |
| C-H | C=[C]C(CC(C=C)OC(C)=O)C(C)(C)C + [H] | 446.4 |
| C-H | [CH2]C(C)(C)C(C=C)CC(C=C)OC(C)=O + [H] | 424.9 |
| C-O | C=CC([O])CC(C=C)C(C)(C)C + C[C]=O | 419.9 |
| C-C | [CH]=C + C=CC(C[CH]OC(C)=O)C(C)(C)C | 416.3 |
| C-H | C=CC([CH]C(C=C)C(C)(C)C)OC(C)=O + [H] | 415.7 |
| C-C | C=CC(C[CH]C(C)(C)C)OC(C)=O + [CH]=C | 414.0 |
| C-H | [CH2]C(=O)OC(C=C)CC(C=C)C(C)(C)C + [H] | 411.9 |
| C-C | C=CC(CC(C=C)C(C)(C)C)O[C]=O + [CH3] | 389.3 |
| C-C | C=CC(CC(C=C)[C](C)C)OC(C)=O + [CH3] | 361.1 |
| C-H | C=C[C](CC(C=C)C(C)(C)C)OC(C)=O + [H] | 361.0 |
| C-H | C=C[C](CC(C=C)OC(C)=O)C(C)(C)C + [H] | 353.6 |
| C-O | C=C[CH]CC(C=C)C(C)(C)C + CC([O])=O | 316.6 |
| C-C | [CH2]C(C=C)OC(C)=O + C=C[CH]C(C)(C)C | 312.6 |
| C-C | C=C[CH]OC(C)=O + [CH2]C(C=C)C(C)(C)C | 312.2 |
| C-C | C=C[CH]CC(C=C)OC(C)=O + C[C](C)C | 291.2 |

### O=C(O)c1cocc1C1CC1

| bond | radicals formed | enthalpy of homolysis (kJ/mol) |
| --- | --- | --- |
| C-C | O=C(O)c1[c]coc1 + [CH]1CC1 | 506.4 |
| C-H | O=C(O)c1co[c]c1C1CC1 + [H] | 504.1 |
| C-H | O=C(O)c1[c]occ1C1CC1 + [H] | 503.4 |
| C-C | O=[C]O + [c]1cocc1C1CC1 | 476.1 |
| O-H | [O]C(=O)c1cocc1C1CC1 + [H] | 460.7 |
| C-O | O=[C]c1cocc1C1CC1 + [OH] | 455.8 |
| C-H | O=C(O)c1cocc1C1[CH]C1 + [H] | 455.2 |
| C-H | O=C(O)c1cocc1[C]1CC1 + [H] | 416.9 |